One bond to hydrogen stretched or pressed: calculated positions (Å) and forces (meV/Å, ±9); atoms in the order of the SMILES, hydrogens last

molecule	bond	relaxed length (Å)	length (Å)	force on H, away from its neighbour (meV/Å)	energy above the relaxed shape (meV)
N#CC/C=C\C(=O)Cc1ccc(C#N)cc1	C3–H18	1.089	1.003	3696	148
N#Cc1ccc([C@H]2NC(=O)[C@@H]2C#N)cc1	C11–H20	1.088	1.196	-2670	161
C[Si](C)(C)C[C@H](CCl)N=O	C4–H19	1.091	1.310	-3920	525
CC(=O)[C@H]1C[C@H]1/C=C\[SiH3]	C8–H18	1.085	0.998	3791	151

N#CC/C=C\C(=O)Cc1ccc(C#N)cc1

atom	x (Å)	y (Å)	z (Å)	Fx (meV/Å)	Fy (meV/Å)	Fz (meV/Å)
N1	1.794	3.054	-5.127	2	13	-44
C2	1.684	2.743	-4.020	46	-31	-8
C3	1.540	2.322	-2.626	2664	-1723	-1440
C4	1.303	0.839	-2.518	46	-57	34
C5	1.262	0.145	-1.373	-19	-35	-15
C6	1.462	0.741	-0.034	4	-8	-7
O7	1.585	1.939	0.136	0	20	1
C8	1.465	-0.225	1.137	19	3	-1
C9	0.060	-0.708	1.397	-38	4	13
C10	-0.924	0.207	1.782	32	-3	1
C11	-2.225	-0.209	2.012	-7	-17	-19
C12	-2.558	-1.556	1.852	4	8	12
C13	-3.904	-1.993	2.085	5	7	-6
N14	-4.992	-2.345	2.271	-14	-7	6
C15	-1.586	-2.478	1.467	-15	3	-3
C16	-0.286	-2.049	1.241	47	15	-10
H17	2.427	2.616	-2.066	52	-48	-39
H18	0.782	2.829	-2.208	-2798	1852	1550
H19	1.153	0.305	-3.446	1	-20	-28
H20	1.081	-0.922	-1.416	-1	36	-1
H21	1.859	0.307	2.000	-8	2	3
H22	2.113	-1.073	0.915	-3	0	-4
H23	-0.663	1.251	1.899	-2	-10	-1
H24	-2.984	0.499	2.310	-3	1	5
H25	-1.851	-3.518	1.349	-5	-7	0
H26	0.470	-2.765	0.946	-13	4	4

N#Cc1ccc([C@H]2NC(=O)[C@@H]2C#N)cc1

atom	x (Å)	y (Å)	z (Å)	Fx (meV/Å)	Fy (meV/Å)	Fz (meV/Å)
N1	-2.305	3.362	3.609	31	-50	-60
C2	-1.854	2.687	2.782	-35	54	60
C3	-1.293	1.852	1.759	-28	-3	16
C4	0.092	1.755	1.624	57	1	-2
C5	0.632	0.949	0.633	-16	-7	-19
C6	-0.202	0.240	-0.230	-9	23	7
C7	0.364	-0.674	-1.276	35	9	90
N8	1.703	-0.351	-1.767	-49	-47	27
C9	2.281	-1.552	-1.458	56	-33	99
O10	3.360	-2.026	-1.644	-34	14	-12
C11	0.970	-2.026	-0.763	211	-83	2399
C12	0.369	-3.235	-1.289	59	96	132
N13	-0.132	-4.176	-1.736	-36	-61	-31
C14	-1.585	0.346	-0.092	17	-17	-17
C15	-2.135	1.144	0.900	-31	12	2
H16	0.735	2.310	2.292	-10	-6	-3
H17	1.705	0.877	0.522	2	3	4
H18	-0.357	-0.839	-2.075	-15	-12	-9
H19	2.028	0.396	-2.357	12	16	-25
H20	1.072	-2.076	0.428	-228	91	-2659
H21	-2.235	-0.198	-0.764	-2	0	2
H22	-3.206	1.228	1.009	13	0	0

C[Si](C)(C)C[C@H](CCl)N=O

atom	x (Å)	y (Å)	z (Å)	Fx (meV/Å)	Fy (meV/Å)	Fz (meV/Å)
C1	-2.094	0.980	1.456	-3	-2	7
Si2	-0.971	0.052	0.291	49	201	21
C3	-1.013	-1.763	0.732	-40	-14	-36
C4	-1.549	0.294	-1.473	160	3255	-841
C5	0.759	0.775	0.480	-5	-6	5
C6	1.735	0.494	-0.637	14	0	-16
C7	2.074	-0.960	-0.904	7	6	-7
Cl8	2.691	-1.779	0.556	-6	-3	3
N9	3.073	1.191	-0.510	-12	11	8
O10	3.154	1.947	0.419	3	-1	-2
H11	-2.116	2.045	1.223	7	-4	-5
H12	-1.762	0.872	2.490	3	-1	-4
H13	-3.116	0.604	1.395	-12	-4	2
H14	-2.043	-2.124	0.727	5	-1	-3
H15	-0.608	-1.926	1.731	4	16	2
H16	-0.442	-2.385	0.044	12	-14	-7
H17	-0.945	-0.275	-2.182	25	174	-90
H18	-2.582	-0.036	-1.587	-28	187	-74
H19	-1.495	1.555	-1.825	-169	-3778	1033
H20	1.188	0.443	1.429	3	-9	6
H21	0.649	1.859	0.570	-8	-3	0
H22	1.368	0.890	-1.592	-7	1	-5
H23	1.200	-1.513	-1.235	-3	-3	3
H24	2.856	-1.029	-1.655	2	-5	3

CC(=O)[C@H]1C[C@H]1/C=C\[SiH3]

atom	x (Å)	y (Å)	z (Å)	Fx (meV/Å)	Fy (meV/Å)	Fz (meV/Å)
C1	-2.135	0.389	2.263	-26	-7	-18
C2	-1.107	-0.550	1.693	12	-5	2
O3	-1.359	-1.713	1.453	1	10	3
C4	0.234	0.039	1.429	-5	-1	14
C5	1.397	-0.878	1.198	5	-3	-9
C6	0.853	-0.116	0.030	-12	-19	8
C7	0.132	-0.816	-1.046	71	88	54
C8	0.117	-0.416	-2.328	1859	2096	2344
Si9	0.948	1.103	-3.001	24	11	37
H10	-1.790	0.776	3.222	0	1	7
H11	-3.081	-0.129	2.391	16	8	3
H12	-2.262	1.243	1.597	3	-3	3
H13	0.426	0.993	1.899	-4	-1	3
H14	1.160	-1.931	1.233	-3	-6	4
H15	2.355	-0.586	1.597	-1	1	1
H16	1.423	0.752	-0.274	0	1	-8
H17	-0.400	-1.712	-0.748	-8	-15	-8
H18	-0.393	-0.989	-2.967	-1934	-2168	-2435
H19	2.413	0.933	-3.092	2	4	-3
H20	0.690	2.279	-2.142	2	11	-3
H21	0.425	1.382	-4.352	-3	-5	1